# Geometry, computed (isolated molecules, Å, at the energy minimum)

44
C15H27NO
H -1.491 2.187 -1.507
C -0.614 4.616 -0.540
H -0.544 2.370 2.098
H -0.837 4.802 1.603
C -0.117 -2.632 0.847
H -0.259 5.638 -0.682
C -0.335 4.151 0.886
H 0.739 4.228 1.084
C 1.343 -2.595 1.330
C -0.346 -2.064 -0.551
C 0.105 -0.622 -0.729
H 1.127 3.734 -1.447
H -0.757 -2.100 1.562
H 0.318 -0.809 -2.863
H -1.428 -4.226 0.834
H 1.497 -1.773 2.026
H 0.970 1.824 0.217
C 0.208 -4.613 2.033
H -0.312 0.027 1.301
C 1.590 -3.970 1.987
H 1.190 -0.597 -0.574
C -0.119 1.772 0.070
H 1.342 1.370 -2.254
H -1.863 2.638 0.969
H -1.256 -0.234 -2.339
C -0.179 -0.149 -2.154
H 0.266 -3.766 -1.155
C -0.403 2.236 -1.359
C 0.254 1.296 -2.363
H 2.012 -2.448 0.485
H 0.018 1.618 -3.380
H -1.695 4.629 -0.707
H 2.037 -3.891 2.975
H 0.237 -5.701 1.997
H -0.193 4.004 -2.573
H -1.428 -2.108 -0.756
C -0.775 2.705 1.084
N -0.428 -4.069 0.834
H -0.320 -4.310 2.947
C 0.038 3.683 -1.555
C -0.550 0.323 0.276
O 0.345 -2.864 -1.495
H -1.641 0.260 0.173
H 2.252 -4.570 1.366

Structure: O[C@H]([C@H]1CC[C@@H]2CCCC[C@H]2C1)[C@@H]1CCCN1